Tautomers (calculated, isolated molecules, 298.15 K, ±0.5 kcal/mol)

tautomer A,tautomer B,ΔH (A to B) (kcal/mol),ΔG (A to B) (kcal/mol),B at equilibrium (%)
CC(=O)Nc1[nH]c(NO)nc1Cl,C=C(O)Nc1[nH]c(=NO)[nH]c1Cl,34.4,34.7,<1
CC(=O)Nc1[nH]c(NO)nc1Cl,CC(=O)Nc1[nH]c(=NO)[nH]c1Cl,9.1,9.0,<1
CC(=O)Nc1[nH]c(NO)nc1Cl,CC(=O)Nc1nc(NO)[nH]c1Cl,4.8,4.6,<1
CC(=O)Nc1[nH]c(NO)nc1Cl,CC(O)=Nc1[nH]c(NO)nc1Cl,11.3,12.2,<1
COC(N)C(=O)NCCc1ccccc1,COC(N)C(O)=NCCc1ccccc1,14.0,15.0,<1
COC(N)C(=O)NCCc1ccccc1,COC(=N)C(O)NCCc1ccccc1,14.8,14.9,<1
COC(N)C(=O)NCCc1ccccc1,COC(N)=C(O)NCCc1ccccc1,28.8,28.8,<1
O=Cc1cc[nH]n1,O=Cc1ccn[nH]1,-0.3,-0.2,60
O=Cc1cc[nH]n1,O=CC1C=CN=N1,32.4,31.8,<1
O=Cc1cc[nH]n1,OC=C1C=CN=N1,23.9,24.1,<1
C=Cc1cc(N)no1,C=Cc1cc(=N)[nH]o1,19.1,19.2,<1
COc1ccc(C(CS)CC=O)cc1,COc1ccc(C(C=CO)CS)cc1,7.3,7.9,<1
CN(C)C1CC(C(C)(C)C)C(=O)O1,CN(C)C1CC(C(C)(C)C)=C(O)O1,23.6,23.0,<1